Electron affinities of radicals, calculated (gas phase, 298.15 K, from a machine-learned potential, ±2 kJ/mol)

radical: anion, electron affinity (kJ/mol)
[C]#Cc1ncsn1: [C-]#Cc1ncsn1, 350
[O]C(=O)c1noc(O)n1: O=C([O-])c1noc(O)n1, 389
[O]c1nc(C(=O)O)no1: O=C(O)c1noc([O-])n1, 413
[CH2]C(=O)c1cccc(C=CC=O)c1: [CH2-]C(=O)c1cccc(C=CC=O)c1, 234
[CH2]C(=O)OCC(=O)C=CCCN: [CH2-]C(=O)OCC(=O)C=CCCN, 230
CC(=O)O[CH]C(=O)C=CCCN: CC(=O)O[CH-]C(=O)C=CCCN, 211
CC(=O)OCC(=O)C=CCC[NH]: CC(=O)OCC(=O)C=CCC[NH-], 138
C=CC1C=CC([S])C=C1: C=CC1C=CC([S-])C=C1, 227